Reaction thermochemistry, calculated (gas phase, 298.15 K, from a machine-learned potential, ±0.7 kcal/mol):

reaction	type	ΔH (kcal/mol)	ΔG (kcal/mol)
BrC1NC=CC(C2CO2)C1Br → C1=CC(C2CO2)C=CN1 + BrBr	reverse of the addition of bromine to the C=C bond	26.5	14.7
ClC1OC1C1C=CNC=C1 + Cl → C1=CC(C2CO2)C=CN1 + ClCl	reverse of the chlorination of a saturated carbon	31.0	30.3
OC1CC(C2CO2)C=CN1 → C1=CC(C2CO2)C=CN1 + O	reverse of the addition of water to the C=C bond	9.7	-2.1
OC1CNC=CC1C1CO1 → C1=CC(C2CO2)C=CN1 + O	reverse of the addition of water to the C=C bond	6.5	-5.6
BrC1CC(C2CO2)C=CN1 → C1=CC(C2CO2)C=CN1 + Br	reverse of the addition of hydrogen bromide to the C=C bond	15.9	4.8
ClC1(C2CO2)C=CNC=C1 + Cl → C1=CC(C2CO2)C=CN1 + ClCl	reverse of the chlorination of a saturated carbon	35.0	34.1
BrC1CNC=CC1C1CO1 → C1=CC(C2CO2)C=CN1 + Br	reverse of the addition of hydrogen bromide to the C=C bond	11.5	0.2
C1=CC(C2CO2)CCN1 → C1=CC(C2CO2)C=CN1 + [H][H]	reverse of the hydrogenation of the C=C bond	23.0	13.7
OC1CC(Cc2ccccc2)C=CN1 → C1=CC(Cc2ccccc2)C=CN1 + O	reverse of the addition of water to the C=C bond	9.8	-1.9
BrC1NC=CC(Cc2ccccc2)C1Br → C1=CC(Cc2ccccc2)C=CN1 + BrBr	reverse of the addition of bromine to the C=C bond	28.2	15.9
Clc1cccc(CC2C=CNC=C2)c1 + Cl → C1=CC(Cc2ccccc2)C=CN1 + ClCl	reverse of the chlorination of the aromatic ring	30.1	29.0
ClC1CNC=CC1Cc1ccccc1 → C1=CC(Cc2ccccc2)C=CN1 + Cl	reverse of the addition of hydrogen chloride to the C=C bond	10.1	-1.2
BrC1CC(Cc2ccccc2)C=CN1 → C1=CC(Cc2ccccc2)C=CN1 + Br	reverse of the addition of hydrogen bromide to the C=C bond	16.2	4.8
OC1CNC=CC1Cc1ccccc1 → C1=CC(Cc2ccccc2)C=CN1 + O	reverse of the addition of water to the C=C bond	6.5	-5.6
ClC(c1ccccc1)C1C=CNC=C1 + Cl → C1=CC(Cc2ccccc2)C=CN1 + ClCl	reverse of the chlorination of a saturated carbon	30.7	30.0
O=[N+]([O-])c1ccc(CC2C=CNC=C2)cc1 + O → C1=CC(Cc2ccccc2)C=CN1 + O[N+](=O)[O-]	reverse of the nitration of the aromatic ring with nitric acid	32.0	30.0
O=[N+]([O-])c1ccc(C2C=CNC=C2)cc1 + O → C1=CC(c2ccccc2)C=CN1 + O[N+](=O)[O-]	reverse of the nitration of the aromatic ring with nitric acid	31.6	30.1
OC1CC(c2ccccc2)C=CN1 → C1=CC(c2ccccc2)C=CN1 + O	reverse of the addition of water to the C=C bond	9.7	-2.0
ClC1(c2ccccc2)C=CNC=C1 + Cl → C1=CC(c2ccccc2)C=CN1 + ClCl	reverse of the chlorination of a saturated carbon	33.5	32.7
BrC1CC(c2ccccc2)C=CN1 → C1=CC(c2ccccc2)C=CN1 + Br	reverse of the addition of hydrogen bromide to the C=C bond	16.1	4.9
Clc1ccccc1C1C=CNC=C1 + Cl → C1=CC(c2ccccc2)C=CN1 + ClCl	reverse of the chlorination of the aromatic ring	29.2	28.5
C1=CC(c2ccccc2)CCN1 → C1=CC(c2ccccc2)C=CN1 + [H][H]	reverse of the hydrogenation of the C=C bond	22.6	13.5
BrC1CNC=CC1c1ccccc1 → C1=CC(c2ccccc2)C=CN1 + Br	reverse of the addition of hydrogen bromide to the C=C bond	11.6	0.4
BrC1NC=CC(c2ccccc2)C1Br → C1=CC(c2ccccc2)C=CN1 + BrBr	reverse of the addition of bromine to the C=C bond	26.7	14.7
O=[N+]([O-])c1ccc(C2C=CNC=C2)o1 + O → C1=CC(c2ccco2)C=CN1 + O[N+](=O)[O-]	reverse of the nitration of the aromatic ring with nitric acid	27.4	25.7
ClC1CC(c2ccco2)C=CN1 → C1=CC(c2ccco2)C=CN1 + Cl	reverse of the addition of hydrogen chloride to the C=C bond	14.5	3.3
C1=CC(c2ccco2)CCN1 → C1=CC(c2ccco2)C=CN1 + [H][H]	reverse of the hydrogenation of the C=C bond	24.7	15.4
BrC1CC(c2ccco2)C=CN1 → C1=CC(c2ccco2)C=CN1 + Br	reverse of the addition of hydrogen bromide to the C=C bond	17.0	5.6
BrC1CNC=CC1c1ccco1 → C1=CC(c2ccco2)C=CN1 + Br	reverse of the addition of hydrogen bromide to the C=C bond	12.5	1.1
ClC1CNC=CC1c1ccco1 → C1=CC(c2ccco2)C=CN1 + Cl	reverse of the addition of hydrogen chloride to the C=C bond	10.5	-0.9
O=[N+]([O-])c1coc(C2C=CNC=C2)c1 + O → C1=CC(c2ccco2)C=CN1 + O[N+](=O)[O-]	reverse of the nitration of the aromatic ring with nitric acid	29.1	27.4
OC1CNC=CC1c1ccco1 → C1=CC(c2ccco2)C=CN1 + O	reverse of the addition of water to the C=C bond	7.9	-4.2